Deprotonation enthalpies, computed (gas phase, 298.15 K, ±2 kJ/mol)

C=CSC(C=C)B(O)O

ion formed: atom | deprotonation enthalpy (kJ/mol)
- C=CSC(C=C)B([O-])O: O | 1458

1-acetylnaphthalene (CC(=O)c1cccc2ccccc12)

- [CH2-]C(=O)c1cccc2ccccc12: C | 1502

CC(=O)OCNC(=O)C(C=O)CC(F)(F)F

- CC(=O)OCNC(=O)[C-](C=O)CC(F)(F)F: C | 1354
- CC(=O)OC[N-]C(=O)C(C=O)CC(F)(F)F: N | 1419
- [CH2-]C(=O)OCNC(=O)C(C=O)CC(F)(F)F: C | 1478

CON1CCC(N)CC1=O

- CON1CCC(N)[CH-]C1=O: C | 1532
- CON1CCC([NH-])CC1=O: N | 1604

COC(=O)C1CC(=O)N(F)C1

- COC(=O)[C-]1CC(=O)N(F)C1: C | 1479
- COC(=O)C1[CH-]C(=O)N(F)C1: C | 1483

COC(=O)COC(=S)CCl

- COC(=O)[CH-]OC(=S)CCl: C | 1476

CN(C)C(Oc1cnnc(N)n1)N(C=O)Cc1nnc[nH]1

- CN(C)C(Oc1cnnc(N)n1)N(C=O)Cc1nnc[n-]1: N | 1367
- CN(C)C(Oc1cnnc([NH-])n1)N(C=O)Cc1nnc[nH]1: N | 1405

O=C(O)C(NB(O)O)C(F)F

- O=C([O-])C(NB(O)O)C(F)F: O | 1350
- O=C(O)C(NB([O-])O)C(F)F: O | 1451
- O=C(O)[C-](NB(O)O)C(F)F: C | 1455
- O=C(O)C([N-]B(O)O)C(F)F: N | 1516

COCN=CC[N+](=O)[O-]

- COCN=C[CH-][N+](=O)[O-]: C | 1391

Cc1cccc2ccc(CN)cc12

- Cc1cccc2ccc(C[NH-])cc12: N | 1619